**Computed electron affinities of radicals (gas phase, 298.15 K, machine-learned potential, ±0.5 kcal/mol)**

| radical | anion | electron affinity (kcal/mol) |
| --- | --- | --- |
| COC(=O)[C](O)Cc1ccc(F)cc1 | COC(=O)[C-](O)Cc1ccc(F)cc1 | 32.2 |
| CC(=O)CC(O)C(=O)[CH]O | CC(=O)CC(O)C(=O)[CH-]O | 46.3 |
| CC(=O)C[C](O)C(=O)CO | CC(=O)C[C-](O)C(=O)CO | 46.5 |
| COC(=O)[CH]NC(=O)NCBr | COC(=O)[CH-]NC(=O)NCBr | 48.3 |
| CP(C)c1nnc(N[O])cc1C(F)(F)F | CP(C)c1nnc(N[O-])cc1C(F)(F)F | 49.2 |
| [CH2]S(=O)(=O)c1cc2cccc(C3CC3)c2[nH]1 | [CH2-]S(=O)(=O)c1cc2cccc(C3CC3)c2[nH]1 | 58.9 |
| O=C[CH]C(O)CC(F)(F)F | O=C[CH-]C(O)CC(F)(F)F | 60.0 |
| CP(C)c1nnc([N]O)cc1C(F)(F)F | CP(C)c1nnc([N-]O)cc1C(F)(F)F | 61.4 |
| COC(=O)C([O])Cc1ccc(F)cc1 | COC(=O)C([O-])Cc1ccc(F)cc1 | 61.7 |
| OCCNC(=S)[N]c1ccco1 | OCCNC(=S)[N-]c1ccco1 | 64.1 |
| [CH2]C(=O)CC(O)C(=O)CO | [CH2-]C(=O)CC(O)C(=O)CO | 64.2 |
| NC(=O)C1=CC=C(Cc2ccccc2)[N]1 | NC(=O)c1ccc(Cc2ccccc2)[n-]1 | 64.2 |
| CC(=O)[CH]C(O)C(=O)CO | CC(=O)[CH-]C(O)C(=O)CO | 65.0 |
| [O]C(CC=O)CC(F)(F)F | O=CCC([O-])CC(F)(F)F | 65.1 |
| [C]#Cc1csc(N(C)C)n1 | [C-]#Cc1csc(N(C)C)n1 | 68.9 |
| [NH]C(=O)c1ccc(Cc2ccccc2)[nH]1 | [NH-]C(=O)c1ccc(Cc2ccccc2)[nH]1 | 69.5 |
| CC(=O)CC([O])C(=O)CO | CC(=O)CC([O-])C(=O)CO | 70.6 |
| CS(=O)(=O)C1=Cc2cccc(C3CC3)c2[N]1 | CS(=O)(=O)c1cc2cccc(C3CC3)c2[n-]1 | 72.8 |
| OCC[N]C(=S)Nc1ccco1 | OCC[N-]C(=S)Nc1ccco1 | 75.3 |
| COC(=O)C[N]C(=O)NCBr | COC(=O)C[N-]C(=O)NCBr | 76.6 |
| O=Cc1nc([S])cc(Cc2ccccc2)n1 | O=Cc1nc([S-])cc(Cc2ccccc2)n1 | 79.4 |